# Vibrations of CCCOc1nnno1, C4H7N3O2, calculated (gas phase, harmonic)

Frequencies (harmonic, cm-1): 42, 79, 142, 160, 225, 300, 329, 445, 461, 675, 676, 749, 776, 815, 902, 924, 977, 1004, 1045, 1088, 1132, 1150, 1183, 1285, 1315, 1383, 1406, 1425, 1433, 1456, 1487, 1505, 1518, 1518, 1633, 3046, 3051, 3067, 3093, 3122, 3129, 3136
Zero-point energy: 325 kJ/mol
Entropy at 298.15 K (vibrations below 60 cm^-1 counted as 60): 383.1 J/(mol K)
Rotational constants (GHz): 5.687, 0.830, 0.764